Conformers of ON[C@H]1CC[C@H](OCCOC(F)(F)F)[C@H]2CCN[C@@H]21 (calculated, gas phase, atoms numbered as in the SMILES, hydrogens last, ±0.4 kJ/mol)

conformer: shape | energy above the lowest (kJ/mol)
1: H20-O1-N2-C3 -126°; O1-N2-C3-C4 71°; C5-C6-O7-C8 72°; C6-O7-C8-C9 160°; O7-C8-C9-O10 -59°; N2 on C3 equatorial; O7 on C6 equatorial; C16 on C15 equatorial; N18 on C19 equatorial | 0.00
2: H20-O1-N2-C3 -129°; O1-N2-C3-C4 -51°; C5-C6-O7-C8 74°; C6-O7-C8-C9 164°; O7-C8-C9-O10 -70°; N2 on C3 equatorial; O7 on C6 equatorial; C16 on C15 equatorial; N18 on C19 equatorial | 1.93
3: H20-O1-N2-C3 -129°; O1-N2-C3-C4 -50°; C5-C6-O7-C8 79°; C6-O7-C8-C9 180°; O7-C8-C9-O10 -177°; N2 on C3 equatorial; O7 on C6 equatorial; C16 on C15 equatorial; N18 on C19 equatorial | 3.67
4: H20-O1-N2-C3 -128°; O1-N2-C3-C4 -51°; C5-C6-O7-C8 126°; C6-O7-C8-C9 -87°; O7-C8-C9-O10 72°; N2 on C3 equatorial; O7 on C6 equatorial; C16 on C15 equatorial; N18 on C19 equatorial | 5.19